Computed reaction energies (gas phase, 298.15 K, ±3 kJ/mol)

reaction,type,reaction enthalpy (kJ/mol),Gibbs energy of reaction (kJ/mol),log10 K
CC(C(=O)O)[N+](=O)[O-] + ClCl ⇌ CC(Cl)(C(=O)O)[N+](=O)[O-] + Cl,chlorination of a saturated carbon,-92.6,-88.0,15.4
CC(C(=O)O)c1ccc(C(F)(F)F)cc1 + CN ⇌ CNC(=O)C(C)c1ccc(C(F)(F)F)cc1 + O,condensation of the acid with methylamine,-30.1,-27.2,4.8